A molecule relaxed and distorted, calculated positions (Å). Atoms in the order of the SMILES, hydrogens last

**COc1ccc(/C=C(/O)C[SiH3])cc1**

427.6 kJ/mol higher:
{"atoms": ["C", "O", "C", "C", "C", "C", "C", "C", "O", "C", "Si", "C", "C", "H", "H", "H", "H", "H", "H", "H", "H", "H", "H", "H", "H", "H", "H"],
 "positions": [[3.684, 2.455, 1.016], [3.616, 1.057, 1.511], [2.407, 0.505, 0.912], [1.457, 0.954, 0.095], [0.436, 0.252, -0.434], [0.331, -1.049, 0.09], [-0.683, -1.882, -0.455], [-2.08, -1.691, -0.461], [-3.1, -2.501, -0.942], [-2.843, -0.271, -0.122], [-3.368, 0.671, -1.535], [1.385, -1.626, 0.966], [2.347, -0.75, 1.368], [4.579, 2.976, 1.614], [2.688, 3.147, 1.403], [3.868, 2.621, -0.019], [1.492, 2.031, -0.222], [-0.408, 0.679, -0.939], [-0.68, -3.027, -0.611], [-2.655, -3.484, -1.236], [-2.092, 0.28, 0.249], [-3.743, -0.426, 0.646], [-2.289, 0.97, -2.482], [-4.568, -0.039, -2.405], [-3.948, 1.974, -1.215], [1.115, -2.714, 1.26], [3.051, -1.28, 1.911]]}

Relaxed:
{"atoms": ["C", "O", "C", "C", "C", "C", "C", "C", "O", "C", "Si", "C", "C", "H", "H", "H", "H", "H", "H", "H", "H", "H", "H", "H", "H", "H", "H"],
 "positions": [[3.625, 2.521, 1.059], [3.484, 1.172, 1.455], [2.413, 0.496, 0.958], [1.466, 1.039, 0.098], [0.411, 0.246, -0.356], [0.266, -1.08, 0.044], [-0.835, -1.942, -0.409], [-2.134, -1.612, -0.482], [-3.085, -2.498, -0.921], [-2.769, -0.318, -0.113], [-3.374, 0.666, -1.597], [1.245, -1.608, 0.898], [2.301, -0.839, 1.352], [4.526, 2.882, 1.543], [2.772, 3.12, 1.384], [3.735, 2.605, -0.023], [1.539, 2.061, -0.24], [-0.292, 0.673, -1.059], [-0.568, -2.965, -0.662], [-2.65, -3.316, -1.174], [-2.074, 0.292, 0.462], [-3.634, -0.532, 0.519], [-2.238, 0.959, -2.495], [-4.4, -0.079, -2.345], [-3.949, 1.944, -1.127], [1.166, -2.639, 1.218], [3.05, -1.249, 2.014]]}